Conformers of CS(=O)(=O)[C@H]1CC[C@@H]2CC[C@@H]2C1, calculated (isolated molecules, atoms numbered as in the SMILES, hydrogens last, from a machine-learned potential, ±0.004 eV)

conformer	shape	energy above the lowest (eV)
1	C1-S2-C5-C6 178°	0.000
2	C1-S2-C5-C6 58°	0.086
3	C1-S2-C5-C6 179°	0.096
4	C1-S2-C5-C6 67°	0.115
5	C1-S2-C5-C6 -71°	0.128